## Computed vibrations of CCCOC(=O)[C@@H](O)[N+](=O)[O-], C5H9NO5 (isolated molecules, harmonic)

Harmonic vibrations (cm^-1): 15, 46, 54, 86, 123, 162, 218, 251, 282, 296, 356, 404, 450, 477, 527, 599, 702, 756, 777, 836, 885, 909, 914, 955, 973, 1076, 1127, 1186, 1193, 1252, 1300, 1309, 1324, 1352, 1387, 1395, 1420, 1432, 1471, 1492, 1500, 1512, 1515, 1632, 1802, 3043, 3048, 3084, 3095, 3120, 3131, 3152, 3158, 3730
Zero-point energy: 4.234 eV
Entropy at 298.15 K (vibrations below 60 cm^-1 counted as 60): 449.9 J/(mol K)
Rotational constants (GHz): 1.599, 0.846, 0.667